Conformers (computed, gas phase, atoms numbered as in the SMILES, hydrogens last, from a machine-learned potential, ±0.004 eV)

**O=C[C@H]1CCC[C@H](NC[C@@H]2CC[C@@H](CCO)C2)C1**

conformer: shape | energy above the lowest (eV)
1: O1-C2-C3-C4 -142°; C6-C7-N8-C9 167°; C7-N8-C9-C10 -64°; N8-C9-C10-C11 -160°; C12-C13-C14-C15 -178°; C2 on C3 axial; N8 on C7 equatorial | 0.000
2: O1-C2-C3-C4 -3°; C6-C7-N8-C9 166°; C7-N8-C9-C10 -173°; N8-C9-C10-C11 -64°; C12-C13-C14-C15 -76°; C2 on C3 equatorial; N8 on C7 axial | 0.004
3: O1-C2-C3-C4 8°; C6-C7-N8-C9 63°; C7-N8-C9-C10 176°; N8-C9-C10-C11 -61°; C12-C13-C14-C15 -165°; C2 on C3 axial; N8 on C7 equatorial | 0.029
4: O1-C2-C3-C4 -129°; C6-C7-N8-C9 77°; C7-N8-C9-C10 74°; N8-C9-C10-C11 174°; C12-C13-C14-C15 67°; C2 on C3 axial; N8 on C7 equatorial | 0.088
5: O1-C2-C3-C4 -135°; C6-C7-N8-C9 -76°; C7-N8-C9-C10 159°; N8-C9-C10-C11 62°; C12-C13-C14-C15 -68°; C2 on C3 axial; N8 on C7 equatorial | 0.091

**O=C[C@H]1CCC[C@@H](NC[C@H]2CC[C@H](CCO)C2)C1**

1: O1-C2-C3-C4 -130°; C6-C7-N8-C9 -151°; C7-N8-C9-C10 -65°; N8-C9-C10-C11 -175°; C12-C13-C14-C15 174°; C2 on C3 equatorial; N8 on C7 equatorial; hydrogen bond O16-H···O1 1.97 Å | 0.000
2: O1-C2-C3-C4 -1°; C6-C7-N8-C9 -70°; C7-N8-C9-C10 -171°; N8-C9-C10-C11 176°; C12-C13-C14-C15 63°; C2 on C3 equatorial; N8 on C7 equatorial | 0.070
3: O1-C2-C3-C4 -3°; C6-C7-N8-C9 -172°; C7-N8-C9-C10 177°; N8-C9-C10-C11 179°; C12-C13-C14-C15 61°; C2 on C3 equatorial; N8 on C7 equatorial | 0.086
4: O1-C2-C3-C4 119°; C6-C7-N8-C9 -164°; C7-N8-C9-C10 173°; N8-C9-C10-C11 179°; C12-C13-C14-C15 175°; C2 on C3 equatorial; N8 on C7 equatorial | 0.099
5: O1-C2-C3-C4 -1°; C6-C7-N8-C9 -76°; C7-N8-C9-C10 -178°; N8-C9-C10-C11 -56°; C12-C13-C14-C15 177°; C2 on C3 equatorial; N8 on C7 equatorial | 0.126

**NC(=O)N1CCN(C(N)=O)CC1**

1: H13-N1-C2-O3 147°; N1-C2-N4-C5 -173°; C6-N7-C8-N9 28°; N7-C8-N9-H19 34° | 0.000
2: H13-N1-C2-O3 -147°; N1-C2-N4-C5 28°; C6-N7-C8-N9 171°; N7-C8-N9-H19 32° | 0.024
3: H13-N1-C2-O3 -14°; N1-C2-N4-C5 172°; C6-N7-C8-N9 -26°; N7-C8-N9-H19 -33° | 0.026
4: H13-N1-C2-O3 144°; N1-C2-N4-C5 -28°; C6-N7-C8-N9 -29°; N7-C8-N9-H19 -167° | 0.032
5: H13-N1-C2-O3 13°; N1-C2-N4-C5 -172°; C6-N7-C8-N9 172°; N7-C8-N9-H19 35° | 0.056

**N#CCOC(=O)[C@H](N)CO**

1: C2-C3-O4-C5 76°; C3-O4-C5-O6 2°; O4-C5-C7-N8 -168°; C5-C7-N8-H14 -37°; C5-C7-C9-O10 180°; hydrogen bond O10-H···N8 2.23 Å | 0.000
2: C2-C3-O4-C5 -176°; C3-O4-C5-O6 2°; O4-C5-C7-N8 173°; C5-C7-N8-H14 26°; C5-C7-C9-O10 60°; hydrogen bond O10-H···N8 2.29 Å | 0.008
3: C2-C3-O4-C5 78°; C3-O4-C5-O6 1°; O4-C5-C7-N8 172°; C5-C7-N8-H14 26°; C5-C7-C9-O10 61°; hydrogen bond O10-H···N8 2.28 Å | 0.040
4: C2-C3-O4-C5 77°; C3-O4-C5-O6 0°; O4-C5-C7-N8 -64°; C5-C7-N8-H14 -70°; C5-C7-C9-O10 65°; hydrogen bond O10-H···O6 2.20 Å | 0.048
5: C2-C3-O4-C5 178°; C3-O4-C5-O6 2°; O4-C5-C7-N8 177°; C5-C7-N8-H14 -68°; C5-C7-C9-O10 59° | 0.057

**CSC1=CCC[C@H]1P(C)C**

1: C1-S2-C3-C4 154°; C6-C7-P8-C9 46° | 0.000
2: C1-S2-C3-C4 139°; C6-C7-P8-C9 -170° | 0.021
3: C1-S2-C3-C4 -90°; C6-C7-P8-C9 42° | 0.084

**C#CCC(=O)C[C@H](O)c1ccco1**

1: C2-C3-C4-O5 -141°; C3-C4-C6-C7 149°; C4-C6-C7-O8 63°; C6-C7-O8-H20 -54°; C6-C7-C9-C10 135°; hydrogen bond O8-H···O5 2.01 Å | 0.000
2: C2-C3-C4-O5 -122°; C3-C4-C6-C7 -173°; C4-C6-C7-O8 -63°; C6-C7-O8-H20 64°; C6-C7-C9-C10 122°; hydrogen bond O8-H···O5 2.10 Å | 0.001
3: C2-C3-C4-O5 -129°; C3-C4-C6-C7 -178°; C4-C6-C7-O8 -61°; C6-C7-O8-H20 64°; C6-C7-C9-C10 -127°; hydrogen bond O8-H···O5 2.10 Å | 0.026
4: C2-C3-C4-O5 5°; C3-C4-C6-C7 -170°; C4-C6-C7-O8 -64°; C6-C7-O8-H20 64°; C6-C7-C9-C10 120°; hydrogen bond O8-H···O5 2.10 Å | 0.035
5: C2-C3-C4-O5 -131°; C3-C4-C6-C7 134°; C4-C6-C7-O8 59°; C6-C7-O8-H20 -43°; C6-C7-C9-C10 -135°; hydrogen bond O8-H···O5 1.95 Å | 0.044